Computed bond dissociation enthalpies (isolated molecules, 298.15 K, ±0.02 eV):

C#CC=NOC(C)=O:

{"bond": "C-H", "radicals_formed": "[C]#CC=NOC(C)=O + [H] (hydrogen atom)", "bond_dissociation_enthalpy_ev": 5.801}
{"bond": "C-C", "radicals_formed": "[C]#C + [CH]=NOC(C)=O", "bond_dissociation_enthalpy_ev": 5.622}
{"bond": "C-H", "radicals_formed": "C#C[C]=NOC(C)=O + [H] (hydrogen atom)", "bond_dissociation_enthalpy_ev": 4.337}
{"bond": "C-H", "radicals_formed": "C#CC=NOC([CH2])=O + [H] (hydrogen atom)", "bond_dissociation_enthalpy_ev": 4.274}
{"bond": "C-C", "radicals_formed": "C#CC=NO[C]=O + [CH3] (methyl radical)", "bond_dissociation_enthalpy_ev": 4.022}
{"bond": "C-O", "radicals_formed": "C#CC=N[O] + C[C]=O (acetyl radical)", "bond_dissociation_enthalpy_ev": 3.114}
{"bond": "N-O", "radicals_formed": "C#CC=[N] + CC([O])=O", "bond_dissociation_enthalpy_ev": 2.255}

C#CCCC(=O)ON=C:

{"bond": "C-H", "radicals_formed": "[C]#CCCC(=O)ON=C + [H] (hydrogen atom)", "bond_dissociation_enthalpy_ev": 5.782}
{"bond": "C-C", "radicals_formed": "[C]#C + [CH2]CC(=O)ON=C", "bond_dissociation_enthalpy_ev": 5.427}
{"bond": "C-H", "radicals_formed": "[CH]=NOC(=O)CCC#C + [H] (hydrogen atom)", "bond_dissociation_enthalpy_ev": 4.546}
{"bond": "C-H", "radicals_formed": "C#CC[CH]C(=O)ON=C + [H] (hydrogen atom)", "bond_dissociation_enthalpy_ev": 4.142}
{"bond": "C-C", "radicals_formed": "C#CC[CH2] + C=NO[C]=O", "bond_dissociation_enthalpy_ev": 4.002}
{"bond": "C-H", "radicals_formed": "C#C[CH]CC(=O)ON=C + [H] (hydrogen atom)", "bond_dissociation_enthalpy_ev": 3.893}
{"bond": "C-C", "radicals_formed": "C#C[CH2] + [CH2]C(=O)ON=C", "bond_dissociation_enthalpy_ev": 3.266}
{"bond": "C-O", "radicals_formed": "C#CCC[C]=O + C=N[O]", "bond_dissociation_enthalpy_ev": 3.130}
{"bond": "N-O", "radicals_formed": "C#CCCC([O])=O + C=[N]", "bond_dissociation_enthalpy_ev": 2.190}